**Reaction enthalpies from bond strengths (calculated, gas phase, 298.15 K, bond dissociation enthalpies in kJ/mol, from a machine-learned potential, ±2 kJ/mol)**

NN1CCN(Cl)CC1 + [H][H] → NN1CCNCC1 + Cl: ΔH -148 kJ/mol
  broken: N-Cl in NN1CCN(Cl)CC1 248, H-H in [H][H] 435
  formed: N-H in NN1CCNCC1 400, Cl-H in Cl 431

CC(=O)C1=CC(=O)OC1=O + C → CC(C)=O + O=C1C=CC(=O)O1: ΔH 11 kJ/mol
  broken: C-C in CC(=O)C1=CC(=O)OC1=O 423, C-H in C 438
  formed: C-C in CC(C)=O 352, C-H in O=C1C=CC(=O)O1 498

O=S(=O)(O)CC1CO1 + BrBr → O=S(=O)(O)CBr + BrC1CO1: ΔH 16 kJ/mol
  broken: C-C in O=S(=O)(O)CC1CO1 421, Br-Br in BrBr 192
  formed: C-Br in O=S(=O)(O)CBr 286, C-Br in BrC1CO1 311